Distorted molecules: calculated positions (bohr) and forces (hartree/bohr, ±0.00018); atoms in the order of the SMILES, hydrogens last

**CS(=O)(=O)C[C@@](O)(C#N)CC(=O)O**

Energy above the relaxed shape: 0.0404 hartree

22
positions, forces
C -3.082 -4.434 0.036 -0.0069 0.0053 -0.0289
S -0.260 -3.911 -1.490 0.0384 -0.0664 -0.1120
O 1.477 -6.127 -1.229 -0.0428 0.0493 0.0094
O -0.856 -3.291 -4.260 0.0114 -0.0026 0.0738
C 1.151 -1.385 -0.082 0.0677 0.0523 -0.0529
C 0.409 1.331 -1.186 0.0318 -0.0341 0.0067
O 1.048 1.475 -3.708 0.0065 -0.0088 -0.0267
C -2.232 1.616 -0.883 -0.0262 0.0123 0.0009
N -4.379 1.910 -0.821 -0.0207 0.0006 0.0034
C 1.879 3.429 0.146 -0.0176 0.0257 -0.0016
C 1.255 3.690 2.931 0.0011 0.0021 0.0146
O 0.154 2.109 4.164 0.0054 0.0097 -0.0059
O 2.126 5.895 3.954 0.0041 -0.0134 -0.0473
H -3.848 -6.023 -0.955 -0.0034 -0.0129 -0.0030
H -2.586 -4.884 1.878 -0.0014 -0.0054 0.0383
H -4.328 -2.860 -0.305 -0.0018 0.0075 0.0084
H 3.339 -1.496 -0.446 -0.0430 -0.0063 0.0037
H 0.871 -1.415 1.809 -0.0109 -0.0038 0.0614
H 0.527 -0.095 -4.627 0.0006 0.0161 0.0169
H 1.469 5.294 -0.830 0.0050 -0.0235 0.0104
H 3.855 3.041 -0.085 0.0119 -0.0001 -0.0003
H 1.748 5.935 5.679 -0.0093 -0.0038 0.0307

**CC(=O)[C@@H](C)N=[N+]=[N-]**

Energy above the relaxed shape: 0.1506 hartree

15
positions, forces
C 2.400 1.673 2.995 -0.2679 -0.0792 0.2058
C -0.133 1.722 1.536 0.1358 -0.0635 0.0119
O -1.266 3.540 1.568 -0.1038 0.1229 0.0013
C -0.743 -0.391 -0.090 0.0248 -0.0065 -0.0839
C -2.436 0.488 -2.483 0.0901 -0.1418 0.0329
N 1.740 -1.984 -0.811 -0.0082 0.1822 0.0983
N 1.341 -3.620 -2.152 -0.0127 -0.0531 -0.0198
N 1.317 -5.526 -2.971 -0.0110 -0.0990 -0.0721
H 2.251 2.996 4.532 0.0050 0.0155 -0.0057
H 2.017 -0.284 4.259 0.0289 0.0413 -0.0375
H 3.723 1.722 2.020 0.2254 -0.0007 -0.1566
H -1.662 -1.692 0.949 -0.0412 -0.0462 0.0368
H -3.960 1.170 -1.809 -0.1097 0.0502 0.0425
H -1.356 1.679 -3.393 0.0488 0.0657 -0.0536
H -2.724 -1.274 -3.559 -0.0045 0.0122 -0.0004

**C#CCCO[SiH2]CC(=O)O**

Energy above the relaxed shape: 0.0082 hartree

20
positions, forces
C 6.679 -3.820 3.049 0.0004 -0.0005 0.0000
C 5.333 -1.988 3.158 -0.0006 0.0005 0.0000
C 3.634 0.185 3.224 0.0000 0.0003 -0.0005
C 1.354 -0.230 1.525 0.0010 -0.0009 0.0001
O -0.204 1.954 1.695 -0.0008 0.0002 -0.0030
Si -3.078 2.125 0.602 -0.0055 0.0030 -0.0062
C -3.302 2.327 -3.002 0.0979 -0.0366 0.0242
C -2.765 -0.272 -4.104 -0.0127 0.0129 -0.0005
O -0.753 -1.312 -4.362 -0.0022 0.0056 0.0041
O -4.963 -1.381 -4.772 0.0003 -0.0045 -0.0010
H 7.883 -5.422 2.965 0.0001 0.0000 0.0000
H 4.630 1.879 2.603 0.0000 -0.0001 0.0000
H 2.991 0.522 5.150 -0.0002 0.0000 0.0003
H 0.312 -1.902 2.145 -0.0002 0.0001 0.0000
H 1.950 -0.530 -0.424 0.0000 0.0001 0.0002
H -4.572 -0.089 1.418 0.0006 -0.0004 0.0004
H -4.147 4.492 1.584 0.0003 -0.0002 0.0012
H -1.633 3.511 -3.555 -0.0179 -0.0046 0.0032
H -4.967 3.052 -3.541 -0.0599 0.0255 -0.0222
H -4.524 -3.037 -5.401 -0.0006 -0.0003 -0.0002

**CC(=O)O[C@@H]1C=CCC[C@@H]1C(N)=O**

Energy above the relaxed shape: 0.0710 hartree

26
positions, forces
C 1.394 1.286 6.338 -0.0671 0.0076 -0.0358
C 2.252 0.560 3.816 0.0148 -0.0574 -0.0365
O 4.109 -0.782 3.468 -0.0011 0.0194 0.0031
O 0.590 0.974 1.928 -0.0083 0.0180 0.0054
C 1.325 0.483 -0.756 -0.0033 -0.0289 0.0464
C 1.250 2.829 -2.037 0.1486 0.0304 0.0924
C -0.239 3.568 -3.614 -0.1746 -0.0026 -0.1272
C -2.615 1.903 -4.257 0.0185 0.0041 -0.0759
C -2.964 -0.132 -2.443 -0.0642 -0.0292 0.0242
C -0.534 -1.374 -1.902 0.0204 -0.0317 0.0559
C -0.874 -3.764 -0.088 -0.0318 -0.0224 -0.0326
N 1.198 -4.854 0.933 0.0359 0.0430 -0.0065
O -2.916 -4.901 -0.069 0.0159 0.0210 0.0055
H 1.293 3.284 6.336 -0.0031 0.0216 0.0098
H -0.612 0.530 6.508 0.0257 0.0106 0.0026
H 2.578 0.560 7.664 0.0317 -0.0181 0.0380
H 3.235 -0.186 -0.519 0.0058 -0.0082 -0.0106
H 2.776 4.260 -1.754 -0.0024 -0.0206 0.0102
H -0.174 5.218 -4.693 0.0084 0.0270 -0.0080
H -4.333 2.976 -4.742 0.0078 0.0027 0.0134
H -2.357 0.806 -6.191 0.0069 0.0266 0.0285
H -4.512 -1.574 -2.996 0.0302 0.0208 0.0020
H -3.802 0.648 -0.718 0.0075 -0.0011 0.0055
H 0.371 -2.100 -3.553 0.0035 -0.0067 -0.0170
H 2.793 -3.741 1.187 -0.0184 -0.0154 0.0008
H 1.022 -6.323 2.077 -0.0074 -0.0103 0.0067

**O=C/N=C/C=C\CO**

Energy above the relaxed shape: 0.0047 hartree

15
positions, forces
O -3.138 0.034 -5.686 -0.0148 -0.0206 -0.0181
C -2.367 1.371 -4.072 0.0147 0.0289 -0.0025
N -0.847 0.502 -2.093 0.0027 0.0030 0.0236
C -0.137 2.246 -0.529 -0.0031 0.0173 -0.0210
C 1.372 1.833 1.701 -0.0033 -0.0037 -0.0004
C 1.635 -0.384 2.898 -0.0105 -0.0049 -0.0134
C 0.390 -2.821 2.085 0.0165 -0.0155 0.0125
O 1.511 -3.876 -0.105 -0.0112 0.0175 -0.0103
H -2.628 3.467 -4.201 -0.0013 -0.0058 0.0070
H -0.552 4.286 -1.015 0.0001 -0.0189 0.0073
H 2.258 3.468 2.495 0.0041 0.0074 0.0013
H 2.830 -0.382 4.511 0.0071 -0.0034 0.0127
H -1.617 -2.579 1.847 -0.0097 0.0052 -0.0031
H 0.639 -4.257 3.551 0.0000 0.0048 0.0004
H 0.812 -2.773 -1.433 0.0087 -0.0112 0.0042

**CC#C[C@@H](C=O)/C=C/O**

Energy above the relaxed shape: 0.1970 hartree

17
positions, forces
C 4.590 3.028 2.773 0.0774 -0.2814 -0.2307
C 2.499 2.081 1.252 0.1118 0.0479 0.0916
C 0.738 1.572 0.110 -0.1587 -0.0612 -0.1359
C -1.634 0.606 -1.781 0.0183 0.0822 0.1465
C -1.017 0.818 -4.467 0.0011 -0.0628 0.0029
O -1.659 -1.179 -5.641 0.0330 0.0855 -0.0019
C -2.711 -1.679 -0.544 -0.0637 -0.0511 -0.0493
C -2.214 -2.960 1.619 0.0193 -0.0114 -0.0380
O -3.019 -5.467 2.225 0.1607 0.0990 0.1009
H 6.270 3.134 1.312 -0.0291 0.0093 0.0284
H 4.422 4.385 3.580 -0.0459 0.2993 0.1658
H 5.328 1.670 3.965 0.0072 -0.0341 0.0290
H -2.986 2.280 -0.981 0.0220 -0.0297 -0.0342
H 0.275 2.690 -4.663 -0.0287 -0.0419 -0.0260
H -4.321 -2.440 -1.939 0.0339 0.0097 0.0361
H -0.484 -2.247 2.494 -0.0104 -0.0150 0.0170
H -4.294 -5.916 1.392 -0.1479 -0.0446 -0.1021